Enthalpies of isomers (computed, gas phase, 298.15 K)

C15H22N2O5 (±1.3 kJ/mol)

isomer	ΔH relative to the lowest isomer listed (kJ/mol)
CN[C@H]1[C@@H](/C=N/O)O[C@H]1C#C[C@H]1CCC[C@@H]1CCOC(=O)O	0
CN[C@H]1[C@H](C#C[C@H]2CCC[C@@H]2CCOC(=O)O)O[C@H]1/C=N/O	13
CN[C@H]1[C@@H](/C=N/O)O[C@H]1C#C[C@@H]1CCC[C@@H]1CCOC(=O)O	13
CN[C@H]1[C@H](C#C[C@H]2CCC[C@@H]2CCOC(=O)O)O[C@H]1/C=N\O	25

C6H7NOS (±0.8 kJ/mol)

isomer	ΔH relative to the lowest isomer listed (kJ/mol)
C#C[C@H](C#N)C[S@@](C)=O	0
C#C[C@H](C#N)C[S@](C)=O	1

C13H22N6O (±4 kJ/mol)

isomer	ΔH relative to the lowest isomer listed (kJ/mol)
CC(C)[C@H]1NCC[C@H](CN)[C@@H]1C(=O)Nc1cncnn1	68
O=C(Nc1cc[nH]n1)N[C@H]1C[C@@H]2NCCC[C@H]2CCN1	0